Calculated conformers (isolated molecules, atoms numbered as in the SMILES, hydrogens last, ±0.004 eV)

**CO[C@@]1(C)C[C@H]2C[C@@H](SC)[C@@](C)(C#N)C[C@]2(CO)[C@@H]([N+](=O)[O-])C1**

{"conformer": "1", "shape": "C1-O2-C3-C4 63°; C7-C8-S9-C10 -75°; C15-C16-C17-O18 -44°; C16-C17-O18-H46 103°; C16-C19-N20-O21 -81°; O2 on C3 equatorial; C4 on C3 axial; C7 on C6 equatorial; C15 on C16 equatorial; C17 on C16 axial; N20 on C19 equatorial; C5 on C6 equatorial; S9 on C8 equatorial; C12 on C11 equatorial; C13 on C11 axial; C17 on C16 axial; C19 on C16 equatorial", "energy_above_the_lowest_ev": 0.000}
{"conformer": "2", "shape": "C1-O2-C3-C4 63°; C7-C8-S9-C10 -135°; C15-C16-C17-O18 -44°; C16-C17-O18-H46 103°; C16-C19-N20-O21 99°; O2 on C3 equatorial; C4 on C3 axial; C7 on C6 equatorial; C15 on C16 equatorial; C17 on C16 axial; N20 on C19 equatorial; C5 on C6 equatorial; S9 on C8 equatorial; C12 on C11 equatorial; C13 on C11 axial; C17 on C16 axial; C19 on C16 equatorial", "energy_above_the_lowest_ev": 0.006}
{"conformer": "3", "shape": "C1-O2-C3-C4 -169°; C7-C8-S9-C10 40°; C15-C16-C17-O18 -42°; C16-C17-O18-H46 -83°; C16-C19-N20-O21 -94°; O2 on C3 equatorial; C4 on C3 axial; C7 on C6 equatorial; C15 on C16 equatorial; C17 on C16 axial; N20 on C19 equatorial; C5 on C6 equatorial; S9 on C8 equatorial; C12 on C11 equatorial; C13 on C11 axial; C17 on C16 axial; C19 on C16 equatorial; hydrogen bond O18-H···O22 2.04 Å", "energy_above_the_lowest_ev": 0.011}
{"conformer": "4", "shape": "C1-O2-C3-C4 -60°; C7-C8-S9-C10 -78°; C15-C16-C17-O18 -43°; C16-C17-O18-H46 -85°; C16-C19-N20-O21 87°; O2 on C3 equatorial; C4 on C3 axial; C7 on C6 equatorial; C15 on C16 equatorial; C17 on C16 axial; N20 on C19 equatorial; C5 on C6 equatorial; S9 on C8 equatorial; C12 on C11 equatorial; C13 on C11 axial; C17 on C16 axial; C19 on C16 equatorial; hydrogen bond O18-H···O21 2.06 Å", "energy_above_the_lowest_ev": 0.035}

**CO[C@@]1(C)C[C@H]2C[C@@H](SC)[C@](C)(C#N)C[C@@]2(CO)[C@@H]([N+](=O)[O-])C1**

{"conformer": "1", "shape": "C1-O2-C3-C4 -175°; C7-C8-S9-C10 -51°; C15-C16-C17-O18 47°; C16-C17-O18-H46 -106°; C16-C19-N20-O21 -109°; O2 on C3 equatorial; C4 on C3 axial; C7 on C6 equatorial; C15 on C16 axial; C17 on C16 equatorial; N20 on C19 equatorial; C5 on C6 axial; S9 on C8 axial; C12 on C11 equatorial; C13 on C11 axial; C17 on C16 axial; C19 on C16 equatorial", "energy_above_the_lowest_ev": 0.000}
{"conformer": "2", "shape": "C1-O2-C3-C4 -180°; C7-C8-S9-C10 -166°; C15-C16-C17-O18 57°; C16-C17-O18-H46 -101°; C16-C19-N20-O21 31°", "energy_above_the_lowest_ev": 0.094}
{"conformer": "3", "shape": "C1-O2-C3-C4 50°; C7-C8-S9-C10 -76°; C15-C16-C17-O18 58°; C16-C17-O18-H46 -101°; C16-C19-N20-O21 22°; hydrogen bond O18-H···N14 2.28 Å", "energy_above_the_lowest_ev": 0.117}
{"conformer": "4", "shape": "C1-O2-C3-C4 63°; C7-C8-S9-C10 -56°; C15-C16-C17-O18 50°; C16-C17-O18-H46 64°; C16-C19-N20-O21 91°; hydrogen bond O18-H···O22 1.98 Å", "energy_above_the_lowest_ev": 0.167}
{"conformer": "5", "shape": "C1-O2-C3-C4 -179°; C7-C8-S9-C10 -80°; C15-C16-C17-O18 -178°; C16-C17-O18-H46 -162°; C16-C19-N20-O21 -85°", "energy_above_the_lowest_ev": 0.185}

**COc1ccc(/C=C/C=C/C(N)=O)cc1**

{"conformer": "1", "shape": "C1-O2-C3-C4 0°; C5-C6-C7-C8 -176°; C7-C8-C9-C10 -180°; C9-C10-C11-N12 180°; C10-C11-N12-H25 10°", "energy_above_the_lowest_ev": 0.000}
{"conformer": "2", "shape": "C1-O2-C3-C4 -180°; C5-C6-C7-C8 179°; C7-C8-C9-C10 180°; C9-C10-C11-N12 -180°; C10-C11-N12-H25 -174°", "energy_above_the_lowest_ev": 0.011}
{"conformer": "3", "shape": "C1-O2-C3-C4 -180°; C5-C6-C7-C8 3°; C7-C8-C9-C10 -179°; C9-C10-C11-N12 17°; C10-C11-N12-H25 26°", "energy_above_the_lowest_ev": 0.062}
{"conformer": "4", "shape": "C1-O2-C3-C4 0°; C5-C6-C7-C8 1°; C7-C8-C9-C10 180°; C9-C10-C11-N12 -18°; C10-C11-N12-H25 -171°", "energy_above_the_lowest_ev": 0.069}

**COc1ccc(/C=C\C=C\C(N)=O)cc1**

{"conformer": "1", "shape": "C1-O2-C3-C4 -179°; C5-C6-C7-C8 144°; C7-C8-C9-C10 174°; C9-C10-C11-N12 -177°; C10-C11-N12-H25 12°", "energy_above_the_lowest_ev": 0.000}
{"conformer": "2", "shape": "C1-O2-C3-C4 180°; C5-C6-C7-C8 35°; C7-C8-C9-C10 -174°; C9-C10-C11-N12 178°; C10-C11-N12-H25 -12°", "energy_above_the_lowest_ev": 0.011}
{"conformer": "3", "shape": "C1-O2-C3-C4 179°; C5-C6-C7-C8 142°; C7-C8-C9-C10 174°; C9-C10-C11-N12 -16°; C10-C11-N12-H25 -25°", "energy_above_the_lowest_ev": 0.051}
{"conformer": "4", "shape": "C1-O2-C3-C4 179°; C5-C6-C7-C8 40°; C7-C8-C9-C10 -175°; C9-C10-C11-N12 14°; C10-C11-N12-H25 172°", "energy_above_the_lowest_ev": 0.055}

**C=CC(=C)/C=C\Cc1ccccc1**

{"conformer": "1", "shape": "C1-C2-C3-C4 -173°; C2-C3-C5-C6 -118°; C5-C6-C7-C8 114°; C6-C7-C8-C9 110°", "energy_above_the_lowest_ev": 0.000}
{"conformer": "2", "shape": "C1-C2-C3-C4 -173°; C2-C3-C5-C6 -126°; C5-C6-C7-C8 124°; C6-C7-C8-C9 -68°", "energy_above_the_lowest_ev": 0.002}
{"conformer": "3", "shape": "C1-C2-C3-C4 175°; C2-C3-C5-C6 126°; C5-C6-C7-C8 111°; C6-C7-C8-C9 63°", "energy_above_the_lowest_ev": 0.026}
{"conformer": "4", "shape": "C1-C2-C3-C4 178°; C2-C3-C5-C6 78°; C5-C6-C7-C8 115°; C6-C7-C8-C9 99°", "energy_above_the_lowest_ev": 0.046}

**C[S@@](=O)C[SiH2]CO**

{"conformer": "1", "shape": "C1-S2-C4-Si5 -172°; S2-C4-Si5-C6 53°; C4-Si5-C6-O7 39°; Si5-C6-O7-H17 -77°; hydrogen bond O7-H···O3 1.90 Å", "energy_above_the_lowest_ev": 0.000}
{"conformer": "2", "shape": "C1-S2-C4-Si5 -66°; S2-C4-Si5-C6 -54°; C4-Si5-C6-O7 -30°; Si5-C6-O7-H17 75°; hydrogen bond O7-H···O3 1.89 Å", "energy_above_the_lowest_ev": 0.018}
{"conformer": "3", "shape": "C1-S2-C4-Si5 -96°; S2-C4-Si5-C6 58°; C4-Si5-C6-O7 51°; Si5-C6-O7-H17 172°", "energy_above_the_lowest_ev": 0.123}
{"conformer": "4", "shape": "C1-S2-C4-Si5 -82°; S2-C4-Si5-C6 -76°; C4-Si5-C6-O7 -53°; Si5-C6-O7-H17 169°", "energy_above_the_lowest_ev": 0.132}
{"conformer": "5", "shape": "C1-S2-C4-Si5 -84°; S2-C4-Si5-C6 -79°; C4-Si5-C6-O7 -61°; Si5-C6-O7-H17 -67°", "energy_above_the_lowest_ev": 0.168}